Calculated effects of one substituent (gas phase, 298.15 K, machine-learned potential, ±2 kJ/mol):

**Bond dissociation enthalpy**

{"substituent": "H", "molecule": "CC(C)CC=S", "product": "CC(C)[CH]C=S + [H]", "bond_dissociation_enthalpy_kj_per_mol": 329}
{"substituent": "benzyl", "molecule": "CC(C)CC(=S)Cc1ccccc1", "product": "CC(C)[CH]C(=S)Cc1ccccc1 + [H]", "bond_dissociation_enthalpy_kj_per_mol": 341}
{"substituent": "oxiranyl", "molecule": "CC(C)CC(=S)C1CO1", "product": "CC(C)[CH]C(=S)C1CO1 + [H]", "bond_dissociation_enthalpy_kj_per_mol": 344}
{"substituent": "4-aminophenyl", "molecule": "CC(C)CC(=S)c1ccc(N)cc1", "product": "CC(C)[CH]C(=S)c1ccc(N)cc1 + [H]", "bond_dissociation_enthalpy_kj_per_mol": 350}
{"substituent": "hydroxy", "molecule": "CC(C)CC(O)=S", "product": "CC(C)[CH]C(O)=S + [H]", "bond_dissociation_enthalpy_kj_per_mol": 363}
{"substituent": "amino", "molecule": "CC(C)CC(N)=S", "product": "CC(C)[CH]C(N)=S + [H]", "bond_dissociation_enthalpy_kj_per_mol": 375}

**Deprotonation enthalpy**

{"substituent": "cyanomethyl", "molecule": "N#CCCC(=O)NCOc1ccccc1", "product": "N#CCCC(=O)[N-]COc1ccccc1", "deprotonation_enthalpy_kj_per_mol": 1419}
{"substituent": "trifluoromethoxy", "molecule": "O=C(COC(F)(F)F)NCOc1ccccc1", "product": "O=C(COC(F)(F)F)[N-]COc1ccccc1", "deprotonation_enthalpy_kj_per_mol": 1432}
{"substituent": "vinyl", "molecule": "C=CCC(=O)NCOc1ccccc1", "product": "C=CCC(=O)[N-]COc1ccccc1", "deprotonation_enthalpy_kj_per_mol": 1456}
{"substituent": "allyl", "molecule": "C=CCCC(=O)NCOc1ccccc1", "product": "C=CCCC(=O)[N-]COc1ccccc1", "deprotonation_enthalpy_kj_per_mol": 1458}
{"substituent": "isopropyl", "molecule": "CC(C)CC(=O)NCOc1ccccc1", "product": "CC(C)CC(=O)[N-]COc1ccccc1", "deprotonation_enthalpy_kj_per_mol": 1459}
{"substituent": "cyclopropyl", "molecule": "O=C(CC1CC1)NCOc1ccccc1", "product": "O=C(CC1CC1)[N-]COc1ccccc1", "deprotonation_enthalpy_kj_per_mol": 1462}
{"substituent": "H", "molecule": "CC(=O)NCOc1ccccc1", "product": "CC(=O)[N-]COc1ccccc1", "deprotonation_enthalpy_kj_per_mol": 1464}

**Proton affinity**

{"substituent": "chloro", "molecule": "NC(O)C(=O)OCCl", "product": "NC(O)C(=[OH+])OCCl", "proton_affinity_kj_per_mol": 823}
{"substituent": "bromo", "molecule": "NC(O)C(=O)OCBr", "product": "NC(O)C(=[OH+])OCBr", "proton_affinity_kj_per_mol": 826}
{"substituent": "methylsulfonyl", "molecule": "CS(=O)(=O)COC(=O)C(N)O", "product": "CS(=O)(=O)COC(=[OH+])C(N)O", "proton_affinity_kj_per_mol": 826}
{"substituent": "mercapto", "molecule": "NC(O)C(=O)OCS", "product": "NC(O)C(=[OH+])OCS", "proton_affinity_kj_per_mol": 840}
{"substituent": "carboxy", "molecule": "NC(O)C(=O)OCC(=O)O", "product": "NC(O)C(=[OH+])OCC(=O)O", "proton_affinity_kj_per_mol": 841}
{"substituent": "ethynyl", "molecule": "C#CCOC(=O)C(N)O", "product": "C#CCOC(=[OH+])C(N)O", "proton_affinity_kj_per_mol": 843}
{"substituent": "H", "molecule": "COC(=O)C(N)O", "product": "COC(=[OH+])C(N)O", "proton_affinity_kj_per_mol": 846}
{"substituent": "formyl", "molecule": "NC(O)C(=O)OCC=O", "product": "NC(O)C(=[OH+])OCC=O", "proton_affinity_kj_per_mol": 847}
{"substituent": "methoxy", "molecule": "COCOC(=O)C(N)O", "product": "COCOC(=[OH+])C(N)O", "proton_affinity_kj_per_mol": 847}
{"substituent": "methylthio", "molecule": "CSCOC(=O)C(N)O", "product": "CSCOC(=[OH+])C(N)O", "proton_affinity_kj_per_mol": 854}
{"substituent": "methoxycarbonyl", "molecule": "COC(=O)COC(=O)C(N)O", "product": "COC(=O)COC(=[OH+])C(N)O", "proton_affinity_kj_per_mol": 856}
{"substituent": "ethyl", "molecule": "CCCOC(=O)C(N)O", "product": "CCCOC(=[OH+])C(N)O", "proton_affinity_kj_per_mol": 857}
{"substituent": "vinyl", "molecule": "C=CCOC(=O)C(N)O", "product": "C=CCOC(=[OH+])C(N)O", "proton_affinity_kj_per_mol": 857}
{"substituent": "hydroxymethyl", "molecule": "NC(O)C(=O)OCCO", "product": "NC(O)C(=[OH+])OCCO", "proton_affinity_kj_per_mol": 858}
{"substituent": "isopropyl", "molecule": "CC(C)COC(=O)C(N)O", "product": "CC(C)COC(=[OH+])C(N)O", "proton_affinity_kj_per_mol": 859}
{"substituent": "acetyl", "molecule": "CC(=O)COC(=O)C(N)O", "product": "CC(=O)COC(=[OH+])C(N)O", "proton_affinity_kj_per_mol": 860}
{"substituent": "benzyl", "molecule": "NC(O)C(=O)OCCc1ccccc1", "product": "NC(O)C(=[OH+])OCCc1ccccc1", "proton_affinity_kj_per_mol": 861}
{"substituent": "cyclopropyl", "molecule": "NC(O)C(=O)OCC1CC1", "product": "NC(O)C(=[OH+])OCC1CC1", "proton_affinity_kj_per_mol": 861}
{"substituent": "tert-butyl", "molecule": "CC(C)(C)COC(=O)C(N)O", "product": "CC(C)(C)COC(=[OH+])C(N)O", "proton_affinity_kj_per_mol": 861}
{"substituent": "phenyl", "molecule": "NC(O)C(=O)OCc1ccccc1", "product": "NC(O)C(=[OH+])OCc1ccccc1", "proton_affinity_kj_per_mol": 864}